## Computed bond dissociation enthalpies of N#CC(O)(Cc1ccc(F)cc1)c1cccs1 (gas phase, 298.15 K, ±3 kJ/mol)

bond	radicals formed	bond dissociation enthalpy (kJ/mol)
C-C	[C]#N + O[C](Cc1ccc(F)cc1)c1cccs1	418.3
C-O	N#C[C](Cc1ccc(F)cc1)c1cccs1 + [OH]	310.0
C-C	N#C[C](O)c1cccs1 + [CH2]c1ccc(F)cc1	250.2
C-C	[CH2]C(O)(C#N)c1cccs1 + Fc1cc[c]cc1	450.8
C-F	N#CC(O)(Cc1cc[c]cc1)c1cccs1 + [F]	529.9
C-C	N#C[C](O)Cc1ccc(F)cc1 + [c]1cccs1	401.4
O-H	N#CC([O])(Cc1ccc(F)cc1)c1cccs1 + [H]	454.4
C-H	N#CC(O)([CH]c1ccc(F)cc1)c1cccs1 + [H]	391.8
C-H	N#CC(O)(Cc1[c]cc(F)cc1)c1cccs1 + [H]	474.0
C-H	N#CC(O)(Cc1c[c]c(F)cc1)c1cccs1 + [H]	482.3
C-H	N#CC(O)(Cc1ccc(F)cc1)c1[c]ccs1 + [H]	488.8
C-H	N#CC(O)(Cc1ccc(F)cc1)c1c[c]cs1 + [H]	485.2
C-H	N#CC(O)(Cc1ccc(F)cc1)c1cc[c]s1 + [H]	492.7